Calculated bonds broken and formed (gas phase, 298.15 K, bond dissociation enthalpies in kJ/mol, ±1.9 kJ/mol)

OCC(Br)CF + ClCl (chlorine) → OCC(Br)C(F)Cl + Cl (hydrogen chloride): ΔH -121.7 kJ/mol
  broken: C-H in OCC(Br)CF 408.9, Cl-Cl in ClCl (chlorine) 242.0
  formed: C-Cl in OCC(Br)C(F)Cl 341.5, H-Cl in Cl (hydrogen chloride) 431.1

CP(C)CP + CCl (chloromethane) → C (methane) + CP(C)C(P)Cl: ΔH -13.7 kJ/mol
  broken: H-C in CP(C)CP 388.4, C-Cl in CCl (chloromethane) 349.7
  formed: H-C in C (methane) 438.0, C-Cl in CP(C)C(P)Cl 313.8